## Computed geometry (gas phase, Å, at the energy minimum)

### CO/C(CCC(C)=O)=N/CO, C7H13NO3

Rotational constants (GHz): 1.393, 0.767, 0.604

24
CO/C(CCC(C)=O)=N/CO C7H13NO3
H -1.0412 1.7181 -2.1882
N 0.5751 1.8450 -0.1980
H -0.4380 -2.1741 1.6474
H 0.6056 -3.6706 -1.6183
C -0.2431 0.9624 0.2015
C -0.0813 -0.0795 1.2751
H -0.5566 -3.9579 -0.2916
H 0.9500 -0.0942 1.6116
H -1.0128 -2.9419 -1.6488
O 1.3731 -1.4634 -0.6325
H 2.5145 2.5281 -0.1900
H -1.6883 2.8466 -0.9937
H -0.6923 0.2316 2.1235
C 0.3365 -2.0016 -0.3087
H 1.5197 3.1354 1.7885
H -2.7621 1.6075 -1.7072
H 2.3462 0.8573 0.3733
C -1.7537 1.8303 -1.3747
H -1.5605 -1.4710 0.5060
O 1.8845 2.2482 1.7567
C 1.8969 1.8496 0.3967
C -0.5162 -1.4640 0.8192
C -0.1776 -3.2312 -1.0091
O -1.4785 0.8893 -0.3388

### CO/C(CCC(C)=O)=N\CO, C7H13NO3

Rotational constants (GHz): 1.168, 0.859, 0.562

24
CO/C(CCC(C)=O)=N\CO C7H13NO3
H 0.6192 -1.3110 -2.6948
H -1.3906 -0.7407 1.3186
H -2.1623 0.6791 0.6265
C -0.6739 1.3342 2.8536
C -1.4278 -0.7381 -0.8208
C 2.0335 1.4812 -0.1406
C -0.4079 -1.8564 -0.9264
H -0.7445 0.3116 3.2202
H 2.8632 0.5332 -1.5892
O -0.0431 -2.4659 0.0550
O 2.8106 1.4501 -1.3116
H -2.4151 -1.1984 -0.9171
O 0.2311 1.4274 1.7590
H -0.2569 1.9661 3.6299
C -0.0336 0.7397 0.6169
C 0.0860 -2.1796 -2.3073
N 0.8011 0.7508 -0.3346
H -0.7583 -2.3648 -2.9727
H -1.3011 -0.0467 -1.6511
H -1.6637 1.7002 2.5862
H 1.8418 2.5328 0.0695
H 2.5807 1.0553 0.7062
H 0.7398 -3.0454 -2.2828
C -1.3282 -0.0146 0.5074

### CO/C(CCC(C)=O)=N/C[Si](C)(C)C, C10H21NO2Si

Rotational constants (GHz): 0.956, 0.336, 0.303

35
CO/C(CCC(C)=O)=N/C[Si](C)(C)C C10H21NO2Si
C -0.8128 -0.2834 1.0349
H -2.1710 -4.0559 -1.9126
H 1.3588 4.1000 -0.9892
C -2.7674 -0.9673 -0.4255
H 0.5433 1.4900 -2.3374
Si 1.8249 1.7785 -0.2367
H 2.5279 4.0934 0.3323
H 0.9451 -0.0799 -1.6452
H 4.1417 0.9078 -0.1736
O -0.9542 -1.8452 -1.6990
H 0.6988 2.3418 1.8619
O -1.0355 -1.5486 1.4720
C -2.0210 -2.0577 -1.1658
H -3.5179 -0.5733 -1.1175
H 3.6238 1.4302 1.4310
H -0.0354 -1.4472 3.2872
C -1.8523 0.1543 0.0318
H 2.1761 0.8532 -2.4981
H -3.7359 -3.3097 -1.4799
C 0.3985 1.7339 1.0041
C 3.2999 0.9242 0.5205
N 0.1645 0.3825 1.4830
C 2.2220 3.5745 -0.5774
H -0.4888 2.2154 0.5756
H -2.6445 -3.8420 -0.2108
C -0.0671 -2.0543 2.3852
C 1.3238 0.9284 -1.8200
H -1.3338 0.5739 -0.8292
H -3.3108 -1.4077 0.4091
H 3.0360 3.6621 -1.2988
H 3.0523 -0.1049 0.7811
H -0.3832 -3.0673 2.6127
C -2.6841 -3.4066 -1.2104
H 0.9211 -2.0518 1.9302
H -2.4429 0.9589 0.4744

### CO/C(CCC(C)=O)=N\C[Si](C)(C)C, C10H21NO2Si

Rotational constants (GHz): 0.715, 0.490, 0.354

35
CO/C(CCC(C)=O)=N\C[Si](C)(C)C C10H21NO2Si
H -1.6772 -0.1676 -0.9525
C -1.2384 -0.5254 -1.8860
N 0.9853 -0.2964 0.6336
H -1.2945 -1.6143 -1.9015
C 0.1203 2.9520 1.8042
C 1.2606 -0.4957 -3.6724
H -2.1101 -2.5706 0.9395
C 0.5490 1.9351 -1.9499
C -1.1663 -3.0963 1.0819
C -0.5296 -0.7577 2.4512
C 1.5771 -0.6403 -0.6507
C -0.6802 1.6849 1.9021
O -1.6850 1.4999 1.2486
H 1.0867 2.7059 1.3621
H 2.5660 -0.1793 -0.7032
O -0.0734 -2.3247 0.6037
H -1.6073 -0.8292 2.3010
H -0.6640 0.8690 3.8500
H 0.3080 3.3604 2.7976
H 1.7019 -1.7176 -0.7903
H -0.3965 3.6814 1.1880
H 0.0656 2.2714 -1.0323
H 0.8912 0.7645 3.0271
C 0.1738 -1.1078 1.1688
H -0.2623 -1.4788 3.2261
H 1.2331 -1.5827 -3.7610
H 2.3006 -0.1790 -3.7657
H 0.0098 2.3759 -2.7901
H 1.5682 2.3245 -1.9645
H 0.7102 -0.0783 -4.5171
H -1.8472 -0.1412 -2.7067
H -1.0469 -3.3608 2.1315
C -0.1824 0.6501 2.8926
Si 0.5224 0.0709 -2.0498
H -1.1689 -4.0022 0.4843

### CO/C(CCCO)=N/CC(=O)O, C7H13NO4

Rotational constants (GHz): 1.054, 0.739, 0.511

25
CO/C(CCCO)=N/CC(=O)O C7H13NO4
H 0.9258 -2.6763 -0.0731
H -1.4249 -0.7424 -0.2307
C -0.6186 -1.2228 0.3195
C 0.7497 -1.4364 -1.8101
C 0.2486 -0.1711 0.9611
O -0.2347 -0.8396 -2.6355
H -2.4599 3.2056 -1.5508
H -1.0764 -1.8044 1.1236
H 3.2579 -0.3322 2.0997
H -0.5602 -2.9077 -0.9933
H 1.9294 0.5969 2.8565
C -1.4243 2.0738 -0.4891
H -2.1453 0.8447 1.0490
C 0.1387 -2.1582 -0.6202
H -0.3726 0.0604 -2.3258
C -1.3261 1.5620 0.9285
H 1.4698 -0.6880 -1.4672
H -1.5455 2.3960 1.5919
O -0.7376 1.7310 -1.4174
N -0.0241 1.0372 1.2451
C 2.3529 0.2381 1.9215
O 1.4557 -0.6683 1.2814
H 2.5520 1.0918 1.2782
H 1.2905 -2.1543 -2.4263
O -2.4206 2.9642 -0.6164

### CO/C(CCCO)=N/CC(F)(F)F, C7H12F3NO2

Rotational constants (GHz): 0.970, 0.595, 0.433

25
CO/C(CCCO)=N/CC(F)(F)F C7H12F3NO2
C -2.5444 1.2845 1.1148
C 2.1413 1.2723 1.1639
H 0.3067 -2.0232 0.1374
C -0.8938 -0.3181 0.6234
H -2.3842 1.2322 2.1890
O -2.1828 0.0514 0.4937
H 1.6382 -0.7075 0.7102
H 2.2285 -0.1108 -1.9042
H -3.5958 1.4225 0.8874
H 1.5101 -0.2716 2.4306
C -0.6514 -1.5924 -0.1352
H 0.2222 -0.2246 -3.2091
H -1.4310 -2.2974 0.1515
H -0.5212 -2.3147 -2.1528
F 1.8924 2.2633 2.0170
H -1.9497 2.1020 0.7140
C 1.2895 0.0505 1.4121
F 1.9650 1.7613 -0.0748
H -1.7033 -1.0270 -1.9326
O 1.6023 -0.8257 -1.7791
C 0.3064 -0.3491 -2.1268
C -0.7068 -1.3656 -1.6491
N -0.0997 0.4081 1.2959
H 0.1215 0.6206 -1.6557
F 3.4399 0.9590 1.2787